# Computed geometry (gas phase, Å, at the energy minimum)

27
C11H14OS
C -4.092 1.115 1.397
C -3.569 1.936 0.403
H -2.033 -1.550 1.007
C 1.766 -0.050 -1.131
O 0.742 -0.074 1.005
H 1.784 0.282 -2.163
C 5.379 -1.431 -0.415
H -0.793 0.158 -1.972
H 0.512 1.465 -0.347
H 5.624 -0.425 -0.085
H -4.000 2.912 0.225
C -2.460 -0.570 0.841
H 2.746 -1.123 0.385
C -3.536 -0.140 1.614
H -0.056 0.159 1.488
C -0.719 -0.188 -0.939
C -2.494 1.505 -0.364
C 2.756 -0.804 -0.650
H 6.249 -1.876 -0.891
H -2.094 2.148 -1.138
H -3.940 -0.787 2.380
C 0.576 0.368 -0.328
C -1.926 0.246 -0.156
H -4.929 1.449 1.994
H 5.090 -2.044 0.436
S 4.063 -1.405 -1.645
H -0.643 -1.276 -0.953

Structure: CS/C=C/[C@H](O)Cc1ccccc1

27
C11H14OS
C -1.637 1.395 -1.133
C 2.531 -2.154 1.040
C -1.804 2.465 -0.350
O -0.332 -0.180 -2.270
S -0.746 2.864 0.986
C -0.810 -0.629 0.080
C 1.459 -1.275 0.951
H -0.596 -3.114 -1.004
H -2.659 3.117 -0.479
H -1.733 -1.144 -0.190
H 0.349 -0.853 -2.179
H -0.976 -0.110 1.026
H 1.500 -0.321 1.461
C 0.283 -2.843 -0.435
C 2.482 -3.384 0.389
H 1.309 -4.680 -0.856
C -1.088 4.627 1.121
H 3.315 -4.069 0.459
H -0.542 4.988 1.989
C -0.512 0.424 -0.998
H -0.749 5.157 0.236
C 1.356 -3.726 -0.350
C 0.320 -1.610 0.216
H 0.396 0.967 -0.704
H 3.403 -1.883 1.618
H -2.151 4.795 1.278
H -2.367 1.178 -1.902

Structure: CS/C=C\[C@H](O)Cc1ccccc1

26
C7H16OSSi
C -1.511 0.674 1.050
H 3.621 3.929 -0.280
H 0.888 1.597 -1.639
Si -1.091 -1.058 0.509
H 2.107 3.802 -1.189
O -0.787 -0.244 -2.020
C -2.631 -2.009 0.063
H -3.154 -1.517 -0.757
H 0.213 -2.935 1.482
H -2.391 -3.025 -0.252
H 2.152 3.362 0.538
H 0.203 -1.964 -1.393
C 1.301 -0.273 -0.756
H 2.028 -0.860 -0.204
H -0.608 1.240 1.283
H -0.250 -0.134 -2.810
H -2.045 1.200 0.259
C 1.606 0.980 -1.110
H -3.313 -2.075 0.912
H -2.143 0.664 1.940
C 2.705 3.355 -0.398
H 0.764 -1.386 2.126
H -0.730 -2.108 2.717
C -0.118 -1.954 1.827
S 3.191 1.678 -0.847
C -0.003 -0.940 -1.051

Structure: CS/C=C/[C@H](O)[Si](C)(C)C

26
C7H16OSSi
C 1.468 -0.306 0.053
C 2.730 3.385 -0.613
Si -1.288 -0.931 0.118
H 2.417 4.426 -0.612
H -2.589 0.012 -1.759
H 1.934 -1.257 -0.181
S 1.249 2.391 -0.355
C 1.949 0.797 -0.536
H -3.569 -1.379 0.975
H -1.890 -3.004 -1.089
O 0.541 -1.300 2.048
H -0.214 -2.563 -1.410
H 3.178 3.152 -1.577
H -0.649 -3.313 0.129
C -2.631 -1.026 1.406
H -0.885 0.448 -1.904
C -1.707 0.325 -1.197
H 3.450 3.224 0.184
C 0.307 -0.361 0.985
C -0.980 -2.609 -0.635
H 2.785 0.733 -1.223
H -2.815 -0.048 1.853
H -1.918 1.302 -0.761
H 0.130 0.644 1.393
H 1.342 -1.033 2.506
H -2.342 -1.711 2.203

Structure: CS/C=C\[C@H](O)[Si](C)(C)C

26
C6H15BO3Si
H -1.077 -1.047 -2.593
H -1.330 0.516 1.343
H 0.630 -0.863 -2.179
H 0.123 1.596 -1.125
H 3.075 3.509 -1.112
B 2.127 2.690 0.361
H -2.533 -2.319 1.231
Si -0.735 -1.352 -0.170
O 2.304 2.958 -0.963
O -2.312 0.797 -0.479
H 0.771 1.576 1.854
C 0.011 1.356 -0.071
C -2.265 -2.359 0.174
H 0.420 -1.843 1.970
C -1.130 0.462 0.264
C -0.271 -1.441 -1.972
H -2.112 -3.406 -0.092
C 0.914 1.826 0.805
H -0.084 -2.472 -2.275
H 2.852 2.986 2.152
O 3.041 3.208 1.241
H 1.564 -1.282 0.749
H -2.510 1.723 -0.321
C 0.682 -1.902 0.913
H -3.108 -1.978 -0.401
H 0.954 -2.937 0.696

Structure: C[Si](C)(C)[C@H](O)/C=C/B(O)O

27
C7H17NOSi
H 0.892 0.791 -3.678
H 1.366 1.701 -0.834
H 0.276 -2.365 -0.867
C 0.477 0.955 0.934
H -1.484 -0.862 3.069
O 2.195 -0.156 -0.396
H -1.083 -1.680 0.026
C 0.715 0.213 2.019
H -1.316 -2.260 -1.626
N -0.810 -0.651 3.794
H 2.813 0.171 0.265
H -0.535 1.355 3.309
C 1.072 0.728 -0.417
H 1.387 -0.637 1.942
H -0.031 -0.674 -4.011
C 0.060 0.441 3.348
C 0.631 -0.194 -3.289
H -0.265 -1.494 3.925
H 0.815 0.588 4.122
Si -0.179 -0.064 -1.615
H -1.425 2.049 -2.009
C -0.620 -1.750 -0.959
H 1.546 -0.782 -3.221
H -2.185 1.102 -0.728
C -1.686 1.037 -1.696
H -0.215 1.790 1.009
H -2.409 0.647 -2.415

Structure: C[Si](C)(C)[C@H](O)/C=C/CN